Electron affinities of radicals (computed, gas phase, 298.15 K, ±2 kJ/mol):

radical: anion | electron affinity (kJ/mol)
CC(C)([CH]C(N)=O)CN: CC(C)([CH-]C(N)=O)CN | 169
CS[CH]C(=O)OCC(C)C: CS[CH-]C(=O)OCC(C)C | 172
NCC1C[C](C(=O)O)CO1: NCC1C[C-](C(=O)O)CO1 | 176
C=CC(=O)[CH]C#CC: C=CC(=O)[CH-]C#CC | 202
C=CC(Br)C[CH]C(=O)O: C=CC(Br)C[CH-]C(=O)O | 210
[O]Cc1cnccc1C1CC1: [O-]Cc1cnccc1C1CC1 | 227
NC(=O)CC(=O)Nc1cccc([S])c1: NC(=O)CC(=O)Nc1cccc([S-])c1 | 256
NC(=O)[CH]C(=O)Nc1cccc(S)c1: NC(=O)[CH-]C(=O)Nc1cccc(S)c1 | 284
CC(C)(CN)CC([NH])=O: CC(C)(CN)CC([NH-])=O | 295
NC(=O)CC(=O)[N]c1cccc(S)c1: NC(=O)CC(=O)[N-]c1cccc(S)c1 | 322
C=CC(Br)CCC([O])=O: C=CC(Br)CCC(=O)[O-] | 356
NCC1CC(C([O])=O)CO1: NCC1CC(C(=O)[O-])CO1 | 359
Cc1ncccc1C([O])=O: Cc1ncccc1C(=O)[O-] | 361
[NH]C(=O)CC(=O)Nc1cccc(S)c1: [NH-]C(=O)CC(=O)Nc1cccc(S)c1 | 370